**Tautomeric equilibria, calculated (gas phase, 298.15 K, from a machine-learned potential, ±0.02 eV)**

tautomer A	tautomer B	ΔH (A to B) (eV)	ΔG (A to B) (eV)
O=[N+]([O-])c1cccc(C(O)=NCCl)c1	O=C(NCCl)c1cccc([N+](=O)[O-])c1	-0.492	-0.505
OC(=NCF)c1cccc(-c2ccccc2)c1	O=C(NCF)c1cccc(-c2ccccc2)c1	-0.487	-0.491
OC(=NCF)c1cccc(Br)c1	O=C(NCF)c1cccc(Br)c1	-0.463	-0.475
OCc1cccc(C(O)=NCF)c1	O=C(NCF)c1cccc(CO)c1	-0.395	-0.388
OC(=NCF)c1cccc(Cl)c1	O=C(NCF)c1cccc(Cl)c1	-0.463	-0.476
O=C1C=CC=C(C(=O)NCF)C1	O=C(NCF)c1cccc(O)c1	-0.880	-0.863
O=C1C=CC=C(C(O)=NCF)C1	O=C(NCF)c1cccc(O)c1	-1.225	-1.203
OC(=NCF)c1cccc(O)c1	O=C(NCF)c1cccc(O)c1	-0.498	-0.507
OC(=NCF)c1cccc(S)c1	O=C(NCF)c1cccc(S)c1	-0.393	-0.385
O=C(NCF)C1=CC=CC(=S)C1	O=C(NCF)c1cccc(S)c1	-1.056	-1.059
OC(=NCF)C1=CC=CC(=S)C1	O=C(NCF)c1cccc(S)c1	-1.403	-1.397
OCN=C(O)c1cccc(C2CC2)c1	O=C(NCO)c1cccc(C2CC2)c1	-0.534	-0.550